# Conformers (computed, gas phase, atoms numbered as in the SMILES, hydrogens last, ±0.4 kJ/mol)

## O=C(CBr)Nc1cccc(Cl)c1

conformer: shape | ΔE (kJ/mol)
- 1: O1-C2-C3-Br4 -178°; O1-C2-N5-C6 0°; C2-N5-C6-C7 179° | 0.0
- 2: O1-C2-C3-Br4 -81°; O1-C2-N5-C6 -176°; C2-N5-C6-C7 -51° | 20.7
- 3: O1-C2-C3-Br4 -83°; O1-C2-N5-C6 -174°; C2-N5-C6-C7 132° | 20.9
- 4: O1-C2-C3-Br4 -30°; O1-C2-N5-C6 179°; C2-N5-C6-C7 -131° | 29.0
- 5: O1-C2-C3-Br4 30°; O1-C2-N5-C6 -179°; C2-N5-C6-C7 -52° | 29.3

## C/C=C(/O)CCOC

- 1: C2-C3-O4-H13 163°; C2-C3-C5-C6 -124°; C3-C5-C6-O7 -67°; C5-C6-O7-C8 178°; hydrogen bond O4-H···O7 1.89 Å | 0.0
- 2: C2-C3-O4-H13 -159°; C2-C3-C5-C6 127°; C3-C5-C6-O7 65°; C5-C6-O7-C8 82°; hydrogen bond O4-H···O7 1.88 Å | 6.1
- 3: C2-C3-O4-H13 4°; C2-C3-C5-C6 -102°; C3-C5-C6-O7 70°; C5-C6-O7-C8 -177° | 7.3
- 4: C2-C3-O4-H13 1°; C2-C3-C5-C6 -105°; C3-C5-C6-O7 -177°; C5-C6-O7-C8 179° | 7.7

## C/C=C(\O)CCOC

- 1: C2-C3-O4-H13 165°; C2-C3-C5-C6 -124°; C3-C5-C6-O7 -67°; C5-C6-O7-C8 176°; hydrogen bond O4-H···O7 1.89 Å | 0.0
- 2: C2-C3-O4-H13 162°; C2-C3-C5-C6 -127°; C3-C5-C6-O7 -65°; C5-C6-O7-C8 -84°; hydrogen bond O4-H···O7 1.89 Å | 6.3
- 3: C2-C3-O4-H13 -2°; C2-C3-C5-C6 -116°; C3-C5-C6-O7 179°; C5-C6-O7-C8 178° | 12.6
- 4: C2-C3-O4-H13 4°; C2-C3-C5-C6 -119°; C3-C5-C6-O7 66°; C5-C6-O7-C8 -176° | 12.8
- 5: C2-C3-O4-H13 0°; C2-C3-C5-C6 0°; C3-C5-C6-O7 180°; C5-C6-O7-C8 -179° | 16.2

## CN(C)C(=C=O)CB(O)O

- 1: C1-N2-C4-C5 -21°; N2-C4-C7-B8 -47°; C4-C7-B8-O9 -160°; C7-B8-O9-H19 -178°; C7-B8-O10-H20 0° | 0.0
- 2: C1-N2-C4-C5 106°; N2-C4-C7-B8 -48°; C4-C7-B8-O9 20°; C7-B8-O9-H19 0°; C7-B8-O10-H20 3° | 11.7
- 3: C1-N2-C4-C5 -23°; N2-C4-C7-B8 -46°; C4-C7-B8-O9 -64°; C7-B8-O9-H19 178°; C7-B8-O10-H20 -180° | 32.2

## CN[C@H]1C[C@H](N(CCO)CCCl)CO[C@H]1CCCc1nccnn1

- 1: C1-N2-C3-C4 55°; C4-C5-N6-C7 168°; C5-N6-C7-C8 -153°; N6-C7-C8-O9 -178°; C7-C8-O9-H37 -68°; N2 on C3 axial; N6 on C5 equatorial; C16 on C15 equatorial | 0.0
- 2: C1-N2-C3-C4 74°; C4-C5-N6-C7 158°; C5-N6-C7-C8 -91°; N6-C7-C8-O9 -59°; C7-C8-O9-H37 52° | 3.9
- 3: C1-N2-C3-C4 75°; C4-C5-N6-C7 81°; C5-N6-C7-C8 90°; N6-C7-C8-O9 59°; C7-C8-O9-H37 -50° | 11.5
- 4: C1-N2-C3-C4 132°; C4-C5-N6-C7 34°; C5-N6-C7-C8 77°; N6-C7-C8-O9 -59°; C7-C8-O9-H37 177°; N2 on C3 axial; N6 on C5 equatorial; C16 on C15 equatorial | 19.8
- 5: C1-N2-C3-C4 59°; C4-C5-N6-C7 -83°; C5-N6-C7-C8 72°; N6-C7-C8-O9 -83°; C7-C8-O9-H37 -176°; N2 on C3 axial; N6 on C5 equatorial; C16 on C15 equatorial | 22.4

## CN[C@H]1C[C@H](N(CCO)CCCl)CO[C@@H]1CCCc1nccnn1

- 1: C1-N2-C3-C4 75°; C4-C5-N6-C7 57°; C5-N6-C7-C8 -111°; N6-C7-C8-O9 -69°; C7-C8-O9-H37 78°; N2 on C3 equatorial; N6 on C5 axial; C16 on C15 equatorial; hydrogen bond O9-H···N23 1.91 Å | 0.0
- 2: C1-N2-C3-C4 88°; C4-C5-N6-C7 56°; C5-N6-C7-C8 -103°; N6-C7-C8-O9 -51°; C7-C8-O9-H37 45°; N2 on C3 axial; N6 on C5 equatorial; C16 on C15 axial; hydrogen bond O9-H···N6 2.28 Å | 4.3
- 3: C1-N2-C3-C4 159°; C4-C5-N6-C7 -51°; C5-N6-C7-C8 -152°; N6-C7-C8-O9 53°; C7-C8-O9-H37 -36°; N2 on C3 axial; N6 on C5 equatorial; C16 on C15 axial; hydrogen bond O9-H···N6 2.20 Å | 5.8
- 4: C1-N2-C3-C4 162°; C4-C5-N6-C7 -75°; C5-N6-C7-C8 66°; N6-C7-C8-O9 -92°; C7-C8-O9-H37 24°; hydrogen bond O9-H···O14 1.84 Å | 9.7
- 5: C1-N2-C3-C4 158°; C4-C5-N6-C7 175°; C5-N6-C7-C8 -65°; N6-C7-C8-O9 -51°; C7-C8-O9-H37 35°; N2 on C3 axial; N6 on C5 equatorial; C16 on C15 axial; hydrogen bond O9-H···N6 2.21 Å | 14.0